**Bond lengths and angles (calculated, gas phase, atoms numbered as in the SMILES, hydrogens last)**

CSC[C@@H](Cl)c1ccc([N+](=O)[O-])cc1:

bond     length (Å)
C1-S2    1.804
S2-C3    1.806
C3-C4    1.525
C4-Cl5   1.801
C4-C6    1.502
C6:C7    1.393
C7:C8    1.390
C8:C9    1.385
C9-N10   1.469
N10=O11  1.222
N10-O12  1.222
C9:C13   1.388
C13:C14  1.386
C14:C6   1.395

angle       value (degrees)
C1-S2-C3    101.6
S2-C3-C4    113.3
C3-C4-Cl5   107.9
C3-C4-C6    113.4
Cl5-C4-C6   110.5
C4-C6-C7    119.3
C4-C6-C14   121.0
C7-C6-C14   119.6
C6-C7-C8    120.6
C7-C8-C9    118.3
C8-C9-N10   118.9
C8-C9-C13   122.4
N10-C9-C13  118.8
C9-N10-O11  117.5

CSC[C@@H]([SiH3])Cl:

bond    length (Å)
C1-S2   1.802
S2-C3   1.804
C3-C4   1.520
C4-Si5  1.894
C4-Cl6  1.805

angle       value (degrees)
C1-S2-C3    100.4
S2-C3-C4    112.8
C3-C4-Si5   114.5
C3-C4-Cl6   107.9
Si5-C4-Cl6  108.4